Acidities, calculated (isolated molecules, 298.15 K, ±0.02 eV):

C#CCCS(=O)(=O)O:

{"ion_formed": "C#CCCS(=O)(=O)[O-]", "atom": "O", "deprotonation_enthalpy_ev": 13.638}
{"ion_formed": "[C-]#CCCS(=O)(=O)O", "atom": "C", "deprotonation_enthalpy_ev": 15.298}
{"ion_formed": "C#CC[CH-]S(=O)(=O)O", "atom": "C", "deprotonation_enthalpy_ev": 15.643}

C=C(C)CS(=O)(=O)O:

{"ion_formed": "C=C(C)CS(=O)(=O)[O-]", "atom": "O", "deprotonation_enthalpy_ev": 13.753}
{"ion_formed": "C=C(C)[CH-]S(=O)(=O)O", "atom": "C", "deprotonation_enthalpy_ev": 15.323}

CC(=O)OCS(=O)(=O)O:

{"ion_formed": "CC(=O)OCS(=O)(=O)[O-]", "atom": "O", "deprotonation_enthalpy_ev": 13.655}
{"ion_formed": "CC(=O)O[CH-]S(=O)(=O)O", "atom": "C", "deprotonation_enthalpy_ev": 15.591}

CC(C)(C)CS(=O)(=O)O:

{"ion_formed": "CC(C)(C)CS(=O)(=O)[O-]", "atom": "O", "deprotonation_enthalpy_ev": 13.752}
{"ion_formed": "CC(C)(C)[CH-]S(=O)(=O)O", "atom": "C", "deprotonation_enthalpy_ev": 15.742}

CC(C)CS(=O)(=O)O:

{"ion_formed": "CC(C)CS(=O)(=O)[O-]", "atom": "O", "deprotonation_enthalpy_ev": 13.773}
{"ion_formed": "CC(C)[CH-]S(=O)(=O)O", "atom": "C", "deprotonation_enthalpy_ev": 15.783}

CCCS(=O)(=O)O:

{"ion_formed": "CCCS(=O)(=O)[O-]", "atom": "O", "deprotonation_enthalpy_ev": 13.803}
{"ion_formed": "CC[CH-]S(=O)(=O)O", "atom": "C", "deprotonation_enthalpy_ev": 15.820}

CN(C)CS(=O)(=O)O:

{"ion_formed": "CN(C)CS(=O)(=O)[O-]", "atom": "O", "deprotonation_enthalpy_ev": 13.730}
{"ion_formed": "CN(C)[CH-]S(=O)(=O)O", "atom": "C", "deprotonation_enthalpy_ev": 15.804}

COC(=O)CS(=O)(=O)O:

{"ion_formed": "COC(=O)CS(=O)(=O)[O-]", "atom": "O", "deprotonation_enthalpy_ev": 13.716}
{"ion_formed": "COC(=O)[CH-]S(=O)(=O)O", "atom": "C", "deprotonation_enthalpy_ev": 14.503}

COCCS(=O)(=O)O:

{"ion_formed": "COCCS(=O)(=O)[O-]", "atom": "O", "deprotonation_enthalpy_ev": 13.852}
{"ion_formed": "COC[CH-]S(=O)(=O)O", "atom": "C", "deprotonation_enthalpy_ev": 15.577}

CS(=O)(=O)O:

{"ion_formed": "CS(=O)(=O)[O-]", "atom": "O", "deprotonation_enthalpy_ev": 13.806}
{"ion_formed": "[CH2-]S(=O)(=O)O", "atom": "C", "deprotonation_enthalpy_ev": 15.760}

N#CCS(=O)(=O)O:

{"ion_formed": "N#CCS(=O)(=O)[O-]", "atom": "O", "deprotonation_enthalpy_ev": 13.184}
{"ion_formed": "N#C[CH-]S(=O)(=O)O", "atom": "C", "deprotonation_enthalpy_ev": 14.433}

NC(=O)CS(=O)(=O)O:

{"ion_formed": "NC(=O)CS(=O)(=O)[O-]", "atom": "O", "deprotonation_enthalpy_ev": 13.398}
{"ion_formed": "NC(=O)[CH-]S(=O)(=O)O", "atom": "C", "deprotonation_enthalpy_ev": 14.858}